Relaxed molecules: calculated positions (Å); atoms in the order of the SMILES, hydrogens last

CP(C)CC(O)(O)[S@](C)=O:

| atom | x (Å) | y (Å) | z (Å) |
| --- | --- | --- | --- |
| C1 | -0.609 | 2.028 | -1.544 |
| P2 | 0.258 | 0.420 | -1.411 |
| C3 | -0.525 | -0.459 | -2.819 |
| C4 | -0.701 | -0.403 | -0.058 |
| C5 | -0.349 | 0.048 | 1.336 |
| O6 | -0.842 | -0.826 | 2.282 |
| O7 | -0.820 | 1.353 | 1.516 |
| S8 | 1.494 | 0.173 | 1.699 |
| C9 | 1.983 | -1.486 | 1.229 |
| O10 | 1.423 | 0.170 | 3.201 |
| H11 | -0.366 | 2.648 | -0.686 |
| H12 | -0.266 | 2.531 | -2.448 |
| H13 | -1.691 | 1.900 | -1.594 |
| H14 | -0.200 | -1.498 | -2.840 |
| H15 | -0.206 | 0.011 | -3.749 |
| H16 | -1.614 | -0.424 | -2.763 |
| H17 | -0.508 | -1.474 | -0.126 |
| H18 | -1.776 | -0.248 | -0.188 |
| H19 | -0.300 | -0.674 | 3.083 |
| H20 | -0.658 | 1.597 | 2.435 |
| H21 | 1.284 | -2.198 | 1.663 |
| H22 | 2.012 | -1.552 | 0.143 |
| H23 | 2.979 | -1.633 | 1.639 |

CC(=O)C/C=C\S(C)(=O)=O:

| atom | x (Å) | y (Å) | z (Å) |
| --- | --- | --- | --- |
| C1 | -0.502 | 1.876 | 1.906 |
| C2 | -0.582 | 1.350 | 0.502 |
| O3 | -1.589 | 0.851 | 0.049 |
| C4 | 0.689 | 1.502 | -0.321 |
| C5 | 0.743 | 0.639 | -1.545 |
| C6 | 0.719 | -0.695 | -1.597 |
| S7 | 0.658 | -1.764 | -0.205 |
| C8 | -1.014 | -2.322 | -0.191 |
| O9 | 1.505 | -2.882 | -0.496 |
| O10 | 0.879 | -0.996 | 0.991 |
| H11 | 0.121 | 1.190 | 2.481 |
| H12 | -1.493 | 1.927 | 2.344 |
| H13 | -0.024 | 2.855 | 1.927 |
| H14 | 0.747 | 2.554 | -0.610 |
| H15 | 1.536 | 1.305 | 0.333 |
| H16 | 0.806 | 1.148 | -2.498 |
| H17 | 0.773 | -1.227 | -2.537 |
| H18 | -1.094 | -2.989 | 0.665 |
| H19 | -1.666 | -1.460 | -0.083 |
| H20 | -1.208 | -2.863 | -1.112 |

C5=C6 Z: C4 and S7 on the same side

CC(=O)CCC(=O)C(=O)CC(C)=O:

| atom | x (Å) | y (Å) | z (Å) |
| --- | --- | --- | --- |
| C1 | 1.758 | 2.714 | 1.686 |
| C2 | 0.726 | 1.760 | 1.157 |
| O3 | 0.960 | 0.999 | 0.240 |
| C4 | -0.631 | 1.769 | 1.828 |
| C5 | -1.638 | 0.943 | 1.040 |
| C6 | -1.119 | -0.467 | 0.900 |
| O7 | -0.800 | -1.144 | 1.852 |
| C8 | -1.011 | -1.043 | -0.514 |
| O9 | -1.696 | -0.594 | -1.403 |
| C10 | -0.036 | -2.181 | -0.674 |
| C11 | -0.008 | -2.713 | -2.093 |
| C12 | 0.680 | -1.858 | -3.118 |
| O13 | -0.513 | -3.779 | -2.361 |
| H14 | 2.718 | 2.522 | 1.217 |
| H15 | 1.840 | 2.618 | 2.768 |
| H16 | 1.446 | 3.737 | 1.476 |
| H17 | -0.498 | 1.351 | 2.830 |
| H18 | -0.967 | 2.797 | 1.959 |
| H19 | -1.818 | 1.368 | 0.056 |
| H20 | -2.586 | 0.901 | 1.579 |
| H21 | 0.943 | -1.803 | -0.370 |
| H22 | -0.313 | -2.975 | 0.019 |
| H23 | 0.247 | -0.859 | -3.114 |
| H24 | 1.736 | -1.759 | -2.860 |
| H25 | 0.582 | -2.308 | -4.100 |